Computed geometry (isolated molecules, Å, at the energy minimum)

20
C6H8FN3O2
H 0.3486 -0.7203 -1.3411
C 0.0260 0.1386 -0.7489
N 0.9928 -0.5387 1.3304
C -0.9950 -1.7718 0.5768
O -2.1213 -0.0648 -1.5391
F 0.7966 2.2330 0.0195
C 1.9937 0.2612 0.6007
O -0.3606 -2.7948 0.5859
H 2.4841 0.9753 1.2594
C -0.2984 -0.4126 0.6845
C 1.2371 1.0115 -0.4791
H -2.3305 -0.0718 -2.4758
N -1.9590 1.2255 1.8967
H -2.0858 -1.7477 0.4692
H 2.7553 -0.3764 0.1503
C -1.1994 0.5135 1.3936
H -1.3388 1.6047 -0.8911
H 1.2378 -1.5200 1.3469
N -1.0038 0.8365 -1.4661
H 1.8206 1.2193 -1.3727

Structure: N#C[C@]1(C=O)NC[C@H](F)[C@@H]1NO

20
C6H8FN3O2
H -0.8234 0.3067 -2.7686
C -0.6085 -0.2003 -1.8321
O -0.6315 1.9693 1.5514
H -1.3876 1.4603 -0.6705
H 1.4293 -0.5341 -1.9361
H 0.1842 2.2292 1.9902
H 1.5298 -1.8701 1.3788
O 1.7045 -2.4102 -0.5604
C -1.3685 0.3734 -0.6568
C -0.5836 -0.1435 0.5439
H -0.8585 -1.2623 -1.9322
N 0.7762 0.0455 -1.4243
N 2.5087 1.4211 1.2345
F -2.6717 -0.0837 -0.5992
C 1.4259 -1.6290 0.3087
C 0.8765 -0.2275 -0.0010
C 1.7745 0.7256 0.6735
N -0.6974 0.5631 1.8019
H -1.6375 0.4254 2.1559
H -0.9414 -1.1586 0.7423

Structure: N#C[C@]1(C=O)NC[C@@H](F)[C@@H]1NO

49
C16H25Cl2N3O3
C 0.6069 -2.8555 -1.3582
O -2.1152 -1.3649 -1.6198
H 2.7080 -3.2679 -1.4632
H 1.7946 -1.0849 0.4676
C 0.3411 -4.1876 -1.9151
C 2.0136 -2.8552 -0.7315
C -1.3722 -1.3193 -0.6633
C 2.4458 -1.4604 -0.3228
H -3.4424 1.1788 1.5786
H -0.0174 -2.3365 0.6637
H -0.2261 0.0321 0.4501
O 1.6500 1.3153 -0.2202
H -1.5327 1.1307 -1.4996
H -1.3147 -0.8991 2.2728
H -1.1703 1.6126 3.5560
H 1.6962 4.0594 1.7810
C 2.4046 -0.5081 -1.5240
H 3.4559 -1.5110 0.0857
C -1.3204 2.4433 0.1868
H -1.1499 -3.3628 -0.1895
H -3.2161 0.4208 3.1285
H 0.4388 -0.0178 -1.7364
H 3.6630 0.9724 -0.6107
H -0.2793 -1.8276 -3.0581
Cl -2.6279 3.6898 0.1731
C -1.7436 1.9029 2.6747
N 1.1381 -0.5465 -2.2395
H -2.3470 2.7668 2.9619
C -2.0168 -0.4297 1.5798
H 1.7268 2.2449 0.0235
Cl 2.1081 -3.9614 0.6745
N -0.1083 3.5584 2.0585
H -2.8020 -1.1647 1.3855
H 1.3972 -2.3129 -3.2826
C 2.6893 0.9208 -1.1049
C -0.4904 -2.5035 -0.3022
O 0.9968 3.8416 1.1607
H 0.0568 1.5941 1.5506
H -2.9153 1.1144 -0.4553
C -1.8279 1.1384 -0.4502
C 0.6907 -1.8773 -2.5718
H -0.5466 2.8728 -0.4418
C -2.6809 0.7760 2.2467
H 2.7034 1.5552 -1.9936
H -0.7564 4.3221 1.8743
C -0.7458 2.3271 1.6024
H 3.1868 -0.8072 -2.2306
N 0.1404 -5.2205 -2.3958
C -1.2872 -0.1084 0.2441

Structure: N#C[C@]1(CC(=O)[C@@H]2CCC[C@H](NO)[C@H](Cl)C2)CN[C@@H](CO)C[C@H]1Cl